Bonds broken and formed (computed, gas phase, 298.15 K, bond dissociation enthalpies in kJ/mol, ±2 kJ/mol):

CC(=O)CC=C(C(C)C)C1CC1 + C (methane) → CC(C)=O (acetone) + CC=C(C(C)C)C1CC1; broken C-C in CC(=O)CC=C(C(C)C)C1CC1 284.1, C-H in C (methane) 438.0; formed C-C in CC(C)=O (acetone) 352.2, C-H in CC=C(C(C)C)C1CC1 358.1; ΔH 722.1 - 710.3 = 11.8 kJ/mol

O=C1OCC(F)C1OC(F)(F)F + ClCl (chlorine) → O=C1OCC(F)C1(Cl)OC(F)(F)F + Cl (hydrogen chloride); broken C-H in O=C1OCC(F)C1OC(F)(F)F 390.2, Cl-Cl in ClCl (chlorine) 242.0; formed C-Cl in O=C1OCC(F)C1(Cl)OC(F)(F)F 305.3, H-Cl in Cl (hydrogen chloride) 431.1; ΔH 632.2 - 736.4 = -104.2 kJ/mol

CCc1cocc1Cc1ccccc1 + C (methane) → CC(C)c1cocc1Cc1ccccc1 + [H][H] (hydrogen); broken C-H in CCc1cocc1Cc1ccccc1 369.2, C-H in C (methane) 438.0; formed C-C in CC(C)c1cocc1Cc1ccccc1 325.1, H-H in [H][H] (hydrogen) 435.4; ΔH 807.2 - 760.5 = 46.7 kJ/mol

C=CC(OC=CS(C)=O)c1ccc([N+](=O)[O-])cc1 + N (ammonia) → CS(=O)C=CN + C=CC(O)c1ccc([N+](=O)[O-])cc1; broken C-O in C=CC(OC=CS(C)=O)c1ccc([N+](=O)[O-])cc1 425.3, N-H in N (ammonia) 448.6; formed C-N in CS(=O)C=CN 444.5, O-H in C=CC(O)c1ccc([N+](=O)[O-])cc1 449.6; ΔH 873.9 - 894.1 = -20.2 kJ/mol

COCC(=O)C=CCC1CC1 + ClCl (chlorine) → ClC1CC1 (chlorocyclopropane) + COCC(=O)C=CCCl; broken C-C in COCC(=O)C=CCC1CC1 337.9, Cl-Cl in ClCl (chlorine) 242.0; formed C-Cl in ClC1CC1 (chlorocyclopropane) 383.8, C-Cl in COCC(=O)C=CCCl 272.2; ΔH 579.9 - 656.0 = -76.1 kJ/mol